# Isomers, calculated (isolated molecules, 298.15 K)

## C4H7BrFN (±0.17 kcal/mol)

isomer: relative enthalpy (kcal/mol)
CN(/C=C/Br)CF: 0.0
CN(/C=C\Br)CF: 2.8

## C8H14N4O2 (±0.6 kcal/mol)

COC(=O)[C@]1(C#N)CCN(CN)CN1: 0.0
CC(C)(C)c1n[nH]c(/C(N)=N/O)c1O: 15.5
CC[C@H](Cc1nnn(C(C)=O)n1)OC: 18.2
N#CN1C[C@H](N)[C@H](CO)C[C@@H]1/C=N/O: 35.9
C[C@](CCO)(CNO)c1cncnn1: 51.1
CC(C)(C)/C(=N/O)c1cc(NO)[nH]n1: 64.5

## C13H13FO3 (±0.3 kcal/mol)

CC(=O)C[C@H]1COC(=O)[C@@H]1c1ccc(F)cc1: 0.0
CC(=O)C[C@H]1COC(=O)[C@H]1c1ccc(F)cc1: 0.1

## C10H14BrNOS (±0.2 kcal/mol)

C[S@](=O)[C@H](Br)CCc1ccc(N)cc1: 0.0
C[S@](=O)[C@@H](Br)CCc1ccc(N)cc1: 0.6

## C10H10N4O4S (±0.3 kcal/mol)

CS(=O)(=O)c1[nH]nc2cc(/C=N/O)cc(C(N)=O)c12: 0.0
CS(=O)(=O)c1[nH]nc2cc(/C=N\O)cc(C(N)=O)c12: 3.0

## C11H8F6 (±0.7 kcal/mol)

FC(F)(F)C/C=C/c1cccc(C(F)(F)F)c1: 0.0
FC(F)(F)c1ccc([C@H]2C[C@@H]2C(F)(F)F)cc1: 8.3

## C9H19OPSi (±0.2 kcal/mol)

CP(C)CC(=O)/C=C/[Si](C)(C)C: 0.0
CP(C)CC(=O)/C=C\[Si](C)(C)C: 0.4

## C7H15N3O2S (±0.6 kcal/mol)

NS(=O)(=O)[C@H]1CCC[C@H]2NCN[C@H]21: 0.0
NS(=O)(=O)[C@H]1NC[C@@H]2CCC[C@H]2N1: 3.0
NS(=O)(=O)[C@H]1CN[C@@H]2CCNC[C@@H]21: 3.7
NS(=O)(=O)[C@H]1CNC[C@@H]2NCC[C@H]12: 4.0